# Computed tautomers (gas phase, 298.15 K, ±1.2 to 3 kJ/mol)

tautomer A: tautomer B | ΔH (A to B) (kJ/mol) | ΔG (A to B) (kJ/mol) | B at equilibrium (%)
Nc1ncc(S)[nH]1: Nc1nc(S)c[nH]1 | 3.0 | 1.9 | 32
N=C1N=C(S)CN1: Nc1nc(S)c[nH]1 | -34.0 | -36.5 | >99
NC1=NC(=S)CN1: Nc1nc(S)c[nH]1 | -3.6 | -6.7 | 94
N=C1NCC(=S)N1: Nc1nc(S)c[nH]1 | 3.5 | 0.1 | 49
N=c1[nH]cc[nH]1: Nc1ncc[nH]1 | -43.1 | -40.6 | >99
O=C(O)c1cnc(-c2ccccc2)[nH]1: O=C(O)c1c[nH]c(-c2ccccc2)n1 | 4.8 | 5.5 | 10
O=C(O)C1C=NC(c2ccccc2)=N1: O=C(O)c1c[nH]c(-c2ccccc2)n1 | -84.2 | -83.6 | >99
OC(O)=C1C=NC(c2ccccc2)=N1: O=C(O)c1c[nH]c(-c2ccccc2)n1 | -97.7 | -97.9 | >99
O=C(O)C1C=NC(F)=N1: O=C(O)c1c[nH]c(F)n1 | -69.2 | -68.3 | >99
O=C(O)c1cnc(F)[nH]1: O=C(O)c1c[nH]c(F)n1 | 6.9 | 7.5 | 5
OC(O)=C1C=NC(F)=N1: O=C(O)c1c[nH]c(F)n1 | -81.5 | -81.8 | >99
O=C1N=CC(=C(O)O)N1: O=C(O)c1c[nH]c(O)n1 | -100.7 | -96.2 | >99
O=C1N=CC(C(=O)O)N1: O=C(O)c1c[nH]c(O)n1 | -28.1 | -26.1 | >99
O=C(O)C1C=NC(O)=N1: O=C(O)c1c[nH]c(O)n1 | -68.6 | -68.4 | >99
OC1=NC(=C(O)O)C=N1: O=C(O)c1c[nH]c(O)n1 | -89.3 | -89.8 | >99
OC(O)=C1C=NC=N1: O=C(O)c1c[nH]cn1 | -104.8 | -104.8 | >99
O=C(O)C1C=NC=N1: O=C(O)c1c[nH]cn1 | -95.0 | -93.6 | >99
O=C(O)c1cnc[nH]1: O=C(O)c1c[nH]cn1 | 2.8 | 3.6 | 19
O=C(O)C1N=CC(c2ccccc2)=N1: O=C(O)c1nc(-c2ccccc2)c[nH]1 | -98.1 | -96.4 | >99
O=C(O)c1ncc(-c2ccccc2)[nH]1: O=C(O)c1nc(-c2ccccc2)c[nH]1 | -2.2 | -1.9 | 68
OC(O)=C1N=CC(c2ccccc2)=N1: O=C(O)c1nc(-c2ccccc2)c[nH]1 | -89.0 | -89.7 | >99
OC(O)=C1N=CC(Br)=N1: O=C(O)c1nc(Br)c[nH]1 | -82.9 | -83.5 | >99
O=C(O)c1ncc(Br)[nH]1: O=C(O)c1nc(Br)c[nH]1 | -5.3 | -5.1 | 89
O=C(O)C1N=CC(Br)=N1: O=C(O)c1nc(Br)c[nH]1 | -93.0 | -90.9 | >99
O=C(O)C1N=CC(C(F)(F)F)=N1: O=C(O)c1nc(C(F)(F)F)c[nH]1 | -115.4 | -113.1 | >99
O=C(O)c1ncc(C(F)(F)F)[nH]1: O=C(O)c1nc(C(F)(F)F)c[nH]1 | -11.4 | -11.2 | 99
OC(O)=C1N=CC(C(F)(F)F)=N1: O=C(O)c1nc(C(F)(F)F)c[nH]1 | -93.3 | -93.9 | >99
O=C(O)c1ncc(C2CC2)[nH]1: O=C(O)c1nc(C2CC2)c[nH]1 | -4.5 | -4.2 | 84
OC(O)=c1ncc(=C2CC2)[nH]1: O=C(O)c1nc(C2CC2)c[nH]1 | -230.9 | -225.3 | >99
OC(O)=C1N=CC(C2CC2)=N1: O=C(O)c1nc(C2CC2)c[nH]1 | -90.3 | -90.7 | >99
O=C(O)C1N=CC(C2CC2)=N1: O=C(O)c1nc(C2CC2)c[nH]1 | -96.4 | -94.9 | >99
O=C(O)c1ncc(Cc2ccccc2)[nH]1: O=C(O)c1nc(Cc2ccccc2)c[nH]1 | -1.7 | -1.8 | 68
OC(O)=c1ncc(=Cc2ccccc2)[nH]1: O=C(O)c1nc(Cc2ccccc2)c[nH]1 | -173.3 | -170.0 | >99
OC(O)=C1N=CC(Cc2ccccc2)=N1: O=C(O)c1nc(Cc2ccccc2)c[nH]1 | -94.4 | -95.0 | >99
O=C(O)C1N=CC(Cc2ccccc2)=N1: O=C(O)c1nc(Cc2ccccc2)c[nH]1 | -95.6 | -94.2 | >99
O=C(O)C1N=CC(F)=N1: O=C(O)c1nc(F)c[nH]1 | -82.9 | -80.7 | >99
O=C(O)c1ncc(F)[nH]1: O=C(O)c1nc(F)c[nH]1 | -16.6 | -16.4 | >99
OC(O)=C1N=CC(F)=N1: O=C(O)c1nc(F)c[nH]1 | -79.7 | -80.4 | >99